## Electron affinities of radicals (calculated, isolated molecules, 298.15 K, from a machine-learned potential, ±0.5 kcal/mol)

radical,anion,electron affinity (kcal/mol)
NC(=O)[C]1CCc2nocc2C1,NC(=O)[C-]1CCc2nocc2C1,40.6
[CH2]C(=O)C1CN(SC)CCO1,[CH2-]C(=O)C1CN(SC)CCO1,47.2
COC(=O)CNC(=O)N[CH]S(C)(=O)=O,COC(=O)CNC(=O)N[CH-]S(C)(=O)=O,48.2
CS(=O)(=O)[CH]N=C=N,CS(=O)(=O)[CH-]N=C=N,50.2
COC(=O)[CH]NC(=O)NCS(C)(=O)=O,COC(=O)[CH-]NC(=O)NCS(C)(=O)=O,53.5
C=C[C](C=O)OC(F)(F)F,C=C[C-](C=O)OC(F)(F)F,55.4
C[Si](C)(C)C(=O)C=CC[O],C[Si](C)(C)C(=O)C=CC[O-],57.3
[CH2]S(=O)(=O)CN=C=N,[CH2-]S(=O)(=O)CN=C=N,59.5
[CH2]S(=O)(=O)CNC(=O)NCC(=O)OC,[CH2-]S(=O)(=O)CNC(=O)NCC(=O)OC,63.0
[NH]C(=O)C1CCc2nocc2C1,[NH-]C(=O)C1CCc2nocc2C1,74.1
COC(=O)C[N]C(=O)NCS(C)(=O)=O,COC(=O)C[N-]C(=O)NCS(C)(=O)=O,77.6
COC(=O)CNC(=O)[N]CS(C)(=O)=O,COC(=O)CNC(=O)[N-]CS(C)(=O)=O,79.5
[O]C(=O)N1CCC(Br)CC1,O=C([O-])N1CCC(Br)CC1,82.5